Conformers, calculated (gas phase, atoms numbered as in the SMILES, hydrogens last, from a machine-learned potential, ±0.4 kJ/mol):

COC/C=C/c1cccc([Si](C)(C)C)c1

conformer: shape, ΔE (kJ/mol)
1: C1-O2-C3-C4 -70°; O2-C3-C4-C5 122°; C4-C5-C6-C7 2°; C9-C10-Si11-C12 124°, 0.00
2: C1-O2-C3-C4 -70°; O2-C3-C4-C5 123°; C4-C5-C6-C7 -174°; C9-C10-Si11-C12 -176°, 0.12
3: C1-O2-C3-C4 -69°; O2-C3-C4-C5 119°; C4-C5-C6-C7 159°; C9-C10-Si11-C12 -9°, 0.65
4: C1-O2-C3-C4 180°; O2-C3-C4-C5 -1°; C4-C5-C6-C7 166°; C9-C10-Si11-C12 179°, 1.18
5: C1-O2-C3-C4 180°; O2-C3-C4-C5 -1°; C4-C5-C6-C7 163°; C9-C10-Si11-C12 113°, 1.53

COC/C=C\c1cccc([Si](C)(C)C)c1

1: C1-O2-C3-C4 -178°; O2-C3-C4-C5 -96°; C4-C5-C6-C7 -144°; C9-C10-Si11-C12 100°, 0.00
2: C1-O2-C3-C4 -174°; O2-C3-C4-C5 -98°; C4-C5-C6-C7 -143°; C9-C10-Si11-C12 158°, 0.25
3: C1-O2-C3-C4 63°; O2-C3-C4-C5 88°; C4-C5-C6-C7 149°; C9-C10-Si11-C12 21°, 2.58
4: C1-O2-C3-C4 -72°; O2-C3-C4-C5 138°; C4-C5-C6-C7 39°; C9-C10-Si11-C12 122°, 3.89
5: C1-O2-C3-C4 -72°; O2-C3-C4-C5 139°; C4-C5-C6-C7 39°; C9-C10-Si11-C12 6°, 3.90

C=Cc1nc(C#N)cc(SC)n1

1: C1-C2-C3-N4 180°; C8-C9-S10-C11 -180°, 0.00
2: C1-C2-C3-N4 0°; C8-C9-S10-C11 -180°, 0.45

Nc1cc(O)ccn1

1: H9-N1-C2-C3 -164°; C3-C4-O5-H12 -180°, 0.00
2: H9-N1-C2-C3 -165°; C3-C4-O5-H12 0°, 0.93

C=CCNC(=O)NC(C)C

1: C1-C2-C3-N4 3°; C2-C3-N4-C5 87°; C3-N4-C5-O6 161°; N4-C5-N7-C8 -169°; C5-N7-C8-C9 73°, 0.00
2: C1-C2-C3-N4 122°; C2-C3-N4-C5 162°; C3-N4-C5-O6 -12°; N4-C5-N7-C8 168°; C5-N7-C8-C9 -72°, 0.81
3: C1-C2-C3-N4 -129°; C2-C3-N4-C5 81°; C3-N4-C5-O6 161°; N4-C5-N7-C8 -171°; C5-N7-C8-C9 158°, 1.79
4: C1-C2-C3-N4 -110°; C2-C3-N4-C5 79°; C3-N4-C5-O6 16°; N4-C5-N7-C8 -165°; C5-N7-C8-C9 73°, 4.13
5: C1-C2-C3-N4 -7°; C2-C3-N4-C5 158°; C3-N4-C5-O6 -11°; N4-C5-N7-C8 170°; C5-N7-C8-C9 -156°, 4.24

COc1ccc(CN(C)/C=C/[N+](=O)[O-])cc1

1: C1-O2-C3-C4 -180°; C5-C6-C7-N8 59°; C6-C7-N8-C9 61°; C7-N8-C10-C11 164°; C10-C11-N12-O13 0°, 0.00
2: C1-O2-C3-C4 -180°; C5-C6-C7-N8 -130°; C6-C7-N8-C9 61°; C7-N8-C10-C11 165°; C10-C11-N12-O13 179°, 0.05
3: C1-O2-C3-C4 178°; C5-C6-C7-N8 115°; C6-C7-N8-C9 -61°; C7-N8-C10-C11 -163°; C10-C11-N12-O13 -180°, 0.07
4: C1-O2-C3-C4 -1°; C5-C6-C7-N8 -50°; C6-C7-N8-C9 -63°; C7-N8-C10-C11 175°; C10-C11-N12-O13 179°, 1.29
5: C1-O2-C3-C4 0°; C5-C6-C7-N8 145°; C6-C7-N8-C9 118°; C7-N8-C10-C11 5°; C10-C11-N12-O13 180°, 6.72